Computed geometry (isolated molecules, Å, at the energy minimum):

**CC(C)C1CCN(N(C)C)CC1, C10H22N2**

34
C10H22N2
C -2.0046 -3.1612 0.0484
C -0.5537 -2.6881 0.0206
C 0.2189 -3.5026 -1.0135
C -0.4490 -1.1804 -0.2474
C 0.9994 -0.6917 -0.2539
C 1.0818 0.8130 -0.4562
N 0.3426 1.4918 0.6011
N 0.4964 2.9138 0.6309
C 1.7228 3.2503 1.3258
C 0.4385 3.5585 -0.6738
C -1.0656 1.1425 0.5437
C -1.2404 -0.3518 0.7645
H -2.5026 -2.9125 -0.8917
H -2.5727 -2.7118 0.8600
H -2.0507 -4.2432 0.1716
H -0.1120 -2.8755 1.0063
H 0.0807 -4.5696 -0.8402
H -0.1448 -3.2799 -2.0193
H 1.2876 -3.3002 -0.9891
H -0.8721 -0.9918 -1.2444
H 1.5672 -1.1782 -1.0473
H 1.4704 -0.9492 0.6990
H 2.1215 1.1399 -0.4241
H 0.6838 1.0591 -1.4540
H 1.7068 2.7936 2.3110
H 1.7766 4.3333 1.4310
H 2.6262 2.9178 0.7945
H 1.3145 3.3527 -1.3035
H 0.3777 4.6340 -0.5177
H -0.4572 3.2427 -1.2051
H -1.5122 1.4182 -0.4272
H -1.5748 1.7132 1.3175
H -2.3031 -0.5872 0.7092
H -0.8980 -0.5994 1.7735

Rotational constants (GHz): 2.247, 0.440, 0.408

**CC(C)N1CCC(Br)CC1, C8H16BrN**

26
C8H16BrN
C 0.4968 -2.4860 -1.0518
C -0.2394 -1.7102 0.0301
C -1.7523 -1.7943 -0.1758
N 0.2918 -0.3458 0.1387
C -0.0478 0.2914 1.4006
C 0.7553 1.5752 1.5796
C 0.4759 2.5015 0.4151
Br 1.5463 4.1310 0.5701
C 0.7526 1.8151 -0.9055
C -0.0560 0.5244 -0.9744
H 1.5723 -2.4229 -0.8979
H 0.1983 -3.5337 -1.0286
H 0.2667 -2.1052 -2.0470
H -0.0031 -2.1803 0.9879
H -2.2974 -1.2336 0.5832
H -2.0382 -1.4113 -1.1558
H -2.0768 -2.8331 -0.1204
H -1.1235 0.5283 1.4681
H 0.1848 -0.4003 2.2107
H 0.4933 2.0576 2.5210
H 1.8185 1.3342 1.6013
H -0.5531 2.8571 0.4502
H 0.4889 2.4699 -1.7356
H 1.8154 1.5814 -0.9763
H -1.1298 0.7754 -0.9761
H 0.1603 0.0142 -1.9115

Rotational constants (GHz): 2.886, 0.359, 0.345

**CC(C)N1CCC(C(F)(F)F)CC1, C9H16F3N**

29
C9H16F3N
C 0.3916 0.2130 -2.8912
C 0.5224 1.1983 -1.7290
C -0.3499 2.4230 -1.9602
N 0.2656 0.6224 -0.4028
C -1.0175 -0.0530 -0.2817
C -1.3050 -0.3840 1.1745
C -0.1921 -1.2646 1.7323
C -0.4207 -1.5886 3.1859
F -1.5933 -2.2112 3.3756
F 0.5318 -2.3990 3.6697
F -0.4309 -0.4939 3.9585
C 1.1641 -0.6030 1.5126
C 1.3356 -0.2554 0.0420
H 1.0033 -0.6762 -2.7422
H 0.7131 0.6877 -3.8177
H -0.6436 -0.1018 -3.0248
H 1.5603 1.5382 -1.6905
H -1.4016 2.1550 -2.0611
H -0.2499 3.1220 -1.1322
H -0.0532 2.9236 -2.8814
H -1.8015 0.5956 -0.6677
H -1.0413 -0.9857 -0.8697
H -2.2663 -0.8911 1.2547
H -1.3580 0.5430 1.7463
H -0.2076 -2.2284 1.2147
H 1.9674 -1.2662 1.8329
H 1.2207 0.3129 2.1022
H 1.3707 -1.1904 -0.5432
H 2.2857 0.2578 -0.1066

Rotational constants (GHz): 1.942, 0.367, 0.353

**CC(C)N1CCC(CO)CC1, C9H19NO**

30
C9H19NO
C -2.8984 -1.2765 -0.9355
C -1.4401 -1.2175 -1.3666
C -0.8255 -2.6183 -1.3802
N -0.7015 -0.2294 -0.5711
C 0.5472 0.1759 -1.2018
C 1.1445 1.3745 -0.4825
C 1.3776 1.0611 0.9905
C 1.8921 2.2625 1.7514
O 3.1552 2.6322 1.2115
C 0.0863 0.5395 1.6099
C -0.4608 -0.6310 0.8073
H -3.4671 -1.8964 -1.6285
H -3.0067 -1.7160 0.0562
H -3.3306 -0.2779 -0.9199
H -1.4157 -0.8298 -2.3883
H -1.3605 -3.2536 -2.0857
H -0.8935 -3.0854 -0.3973
H 0.2227 -2.5972 -1.6766
H 0.3366 0.4288 -2.2418
H 1.2875 -0.6427 -1.2056
H 2.0809 1.6685 -0.9558
H 0.4483 2.2142 -0.5625
H 2.1382 0.2751 1.0609
H 1.9864 2.0136 2.8133
H 1.1759 3.0865 1.6565
H 3.4596 3.4193 1.6646
H 0.2593 0.2250 2.6418
H -0.6620 1.3366 1.6237
H -1.3957 -0.9770 1.2462
H 0.2600 -1.4642 0.8661

Rotational constants (GHz): 2.750, 0.520, 0.489

**CC(C)N1CCC(S(C)(=O)=O)CC1, C9H19NO2S**

32
C9H19NO2S
C 1.0115 -0.5054 -3.2324
C 1.6934 -0.3481 -1.8813
C 2.5690 -1.5622 -1.5711
N 0.7100 -0.0178 -0.8414
C -0.1759 -1.1150 -0.4809
C -1.3264 -0.6006 0.3741
C -0.7632 0.0735 1.6181
S -2.0329 0.6637 2.7221
C -2.9070 1.9127 1.8251
O -1.3831 1.3034 3.8309
O -2.9460 -0.4195 2.9549
C 0.2524 1.1490 1.2561
C 1.3200 0.5462 0.3525
H 1.7599 -0.5836 -4.0205
H 0.3739 0.3523 -3.4373
H 0.4024 -1.4084 -3.2738
H 2.3416 0.5299 -1.9418
H 3.0616 -1.4719 -0.6035
H 1.9813 -2.4806 -1.5721
H 3.3429 -1.6652 -2.3312
H 0.3565 -1.9026 0.0774
H -0.5739 -1.5682 -1.3869
H -1.9883 -1.4177 0.6579
H -1.8969 0.1187 -0.2167
H -0.2802 -0.6809 2.2499
H -3.6790 2.2546 2.5106
H -3.3600 1.4817 0.9375
H -2.2358 2.7301 1.5803
H 0.7005 1.5608 2.1592
H -0.2376 1.9583 0.7114
H 2.0236 1.3214 0.0484
H 1.8855 -0.2086 0.9245

Rotational constants (GHz): 1.787, 0.332, 0.321

**CC(C)N1CCC(S)CC1, C8H17NS**

27
C8H17NS
C 0.9828 0.5574 2.4176
C 1.4668 0.6343 0.9689
C 2.7427 -0.1737 0.7842
N 0.4645 0.2564 -0.0354
C -0.1286 -1.0563 0.1734
C -0.9515 -1.4632 -1.0414
C -2.0388 -0.4332 -1.3114
S -3.0645 -0.8581 -2.7478
C -1.4284 0.9569 -1.4166
C -0.5795 1.2572 -0.1888
H 1.7390 0.9714 3.0842
H 0.8072 -0.4757 2.7185
H 0.0614 1.1192 2.5678
H 1.7050 1.6780 0.7484
H 2.5956 -1.2223 1.0436
H 3.5275 0.2136 1.4336
H 3.0809 -0.1178 -0.2486
H 0.6637 -1.7849 0.3394
H -0.7801 -1.0694 1.0637
H -0.2940 -1.5255 -1.9116
H -1.3964 -2.4460 -0.8850
H -2.7512 -0.4456 -0.4807
H -2.0719 -0.8167 -3.6454
H -0.7942 1.0005 -2.3050
H -2.2132 1.7053 -1.5269
H -1.2374 1.3037 0.6965
H -0.1074 2.2347 -0.2951

Rotational constants (GHz): 2.884, 0.532, 0.504